## Calculated conformers of CN(C)N[C@@H](C(=O)O)[N+](=O)[O-] (isolated molecules, atoms numbered as in the SMILES, hydrogens last, from a machine-learned potential, ±0.4 kJ/mol)

| conformer | shape | ΔE (kJ/mol) |
| --- | --- | --- |
| 1 | C1-N2-N4-C5 147°; N2-N4-C5-C6 -57°; N4-C5-C6-O7 -144°; C5-C6-O8-H20 0°; N4-C5-N9-O10 57° | 0.00 |
| 2 | C1-N2-N4-C5 119°; N2-N4-C5-C6 -175°; N4-C5-C6-O7 23°; C5-C6-O8-H20 -177°; N4-C5-N9-O10 139° | 4.77 |
| 3 | C1-N2-N4-C5 -122°; N2-N4-C5-C6 171°; N4-C5-C6-O7 59°; C5-C6-O8-H20 179°; N4-C5-N9-O10 163° | 5.66 |
| 4 | C1-N2-N4-C5 -153°; N2-N4-C5-C6 157°; N4-C5-C6-O7 155°; C5-C6-O8-H20 7°; N4-C5-N9-O10 -41° | 5.87 |
| 5 | C1-N2-N4-C5 106°; N2-N4-C5-C6 -34°; N4-C5-C6-O7 -131°; C5-C6-O8-H20 -15°; N4-C5-N9-O10 150° | 16.17 |